## Computed geometry and vibrations (gas phase, Å, at the energy minimum)

### CCOC[C@@H](O)C[C@@H]1COCN(C)[C@H]1Br, C10H20BrNO3

Vibrational wavenumbers, cm⁻¹: 21, 29, 32, 50, 81, 101, 105, 124, 142, 170, 206, 234, 249, 266, 277, 298, 305, 325, 378, 401, 460, 472, 491, 516, 546, 591, 608, 652, 819, 834, 862, 909, 929, 953, 968, 1026, 1050, 1067, 1078, 1098, 1105, 1116, 1134, 1144, 1150, 1153, 1169, 1174, 1185, 1188, 1221, 1246, 1269, 1280, 1298, 1305, 1319, 1326, 1356, 1360, 1369, 1374, 1398, 1406, 1409, 1429, 1441, 1447, 1467, 1484, 1492, 1493, 1494, 1495, 1508, 1511, 1519, 1532, 1540, 2990, 2992, 3008, 3010, 3024, 3026, 3031, 3033, 3045, 3050, 3074, 3092, 3097, 3098, 3123, 3130, 3135, 3137, 3138, 3784
Zero-point energy: 802 kJ/mol
Entropy at 298.15 K (vibrations below 60 cm^-1 counted as 60): 564.3 J/(mol K)
Rotational constants (GHz): 0.668, 0.276, 0.225

35
CCOC[C@@H](O)C[C@@H]1COCN(C)[C@H]1Br C10H20BrNO3
C 3.73 -1.72 -2.85
C 2.87 -1.05 -1.81
O 2.59 -2.01 -0.79
C 1.76 -1.49 0.23
C 0.30 -1.63 -0.15
O 0.03 -2.98 -0.50
C -0.65 -1.25 0.97
C -0.64 0.23 1.32
C -1.48 0.53 2.55
O -1.51 1.93 2.76
C -2.15 2.64 1.73
N -2.29 1.84 0.53
C -2.97 2.54 -0.54
C -1.20 1.07 0.16
Br 0.37 2.22 -0.61
H 3.99 -1.01 -3.64
H 4.65 -2.10 -2.41
H 3.20 -2.56 -3.30
H 3.39 -0.20 -1.36
H 1.94 -0.68 -2.25
H 2.02 -0.45 0.45
H 1.95 -2.10 1.12
H 0.11 -0.98 -1.02
H 0.79 -3.28 -0.99
H -0.38 -1.84 1.86
H -1.66 -1.56 0.69
H 0.37 0.56 1.54
H -2.49 0.13 2.45
H -1.02 0.10 3.44
H -3.16 2.93 2.04
H -1.56 3.54 1.54
H -2.38 3.38 -0.91
H -3.15 1.85 -1.36
H -3.93 2.91 -0.17
H -1.43 0.50 -0.73

### C/C(=C\F)c1ccncc1, C8H8FN

Vibrational wavenumbers, cm⁻¹: 48, 118, 144, 178, 275, 305, 366, 386, 396, 472, 564, 645, 677, 754, 794, 829, 863, 881, 976, 980, 1004, 1010, 1064, 1089, 1101, 1116, 1171, 1246, 1253, 1321, 1352, 1380, 1423, 1446, 1496, 1502, 1534, 1595, 1646, 1716, 3044, 3106, 3156, 3174, 3176, 3202, 3208, 3227
Zero-point energy: 373 kJ/mol
Entropy at 298.15 K (vibrations below 60 cm^-1 counted as 60): 388.6 J/(mol K)
Rotational constants (GHz): 3.324, 0.780, 0.651

18
C/C(=C\F)c1ccncc1 C8H8FN
C 0.33 -1.54 1.73
C 0.20 -0.12 1.25
C 0.25 0.91 2.09
F 0.46 0.73 3.41
C -0.02 0.14 -0.18
C 0.43 1.31 -0.81
C 0.17 1.50 -2.16
N -0.48 0.62 -2.93
C -0.89 -0.50 -2.33
C -0.68 -0.78 -0.99
H 1.06 -2.08 1.12
H 0.64 -1.57 2.77
H -0.62 -2.06 1.64
H 0.12 1.94 1.83
H 1.00 2.04 -0.27
H 0.51 2.40 -2.65
H -1.41 -1.21 -2.96
H -1.05 -1.72 -0.58

### Nc1[nH]c(C(=O)OB(O)O)c(C(=O)[C@@]2(O)CS2)c1/C=N/O, C9H10BN3O7S

Vibrational wavenumbers, cm⁻¹: 26, 37, 44, 51, 67, 71, 88, 103, 134, 143, 158, 174, 183, 213, 239, 258, 305, 310, 322, 350, 357, 367, 372, 398, 405, 439, 471, 487, 500, 510, 522, 532, 559, 596, 606, 626, 669, 683, 725, 737, 754, 774, 792, 796, 828, 850, 903, 930, 959, 966, 984, 1006, 1034, 1085, 1106, 1112, 1144, 1193, 1231, 1282, 1287, 1307, 1341, 1386, 1394, 1440, 1450, 1458, 1484, 1495, 1558, 1597, 1615, 1662, 1681, 1734, 1753, 3118, 3128, 3226, 3531, 3654, 3666, 3682, 3702, 3845, 3884
Zero-point energy: 566 kJ/mol
Entropy at 298.15 K (vibrations below 60 cm^-1 counted as 60): 628.6 J/(mol K)
Rotational constants (GHz): 0.381, 0.202, 0.148

31
Nc1[nH]c(C(=O)OB(O)O)c(C(=O)[C@@]2(O)CS2)c1/C=N/O C9H10BN3O7S
N 1.77 0.95 2.79
C 0.99 0.51 1.76
N 0.87 -0.79 1.42
C -0.06 -0.93 0.40
C -0.35 -2.21 -0.20
O -1.13 -2.37 -1.11
O 0.36 -3.20 0.38
B 0.26 -4.55 -0.02
O -0.54 -4.97 -1.02
O 1.06 -5.38 0.69
C -0.53 0.32 0.10
C -1.57 0.65 -0.92
O -2.75 0.48 -0.72
C -1.14 1.21 -2.25
O -2.19 1.69 -2.98
C 0.17 1.85 -2.46
S 0.12 0.14 -3.07
C 0.12 1.25 0.95
C -0.07 2.68 0.99
N 0.60 3.41 1.81
O 0.26 4.75 1.65
H 2.62 0.44 2.96
H 1.86 1.95 2.81
H 1.34 -1.57 1.85
H -1.02 -4.22 -1.40
H 0.96 -6.29 0.39
H -2.98 1.26 -2.62
H 0.17 2.61 -3.22
H 0.81 2.02 -1.61
H -0.80 3.14 0.33
H 0.78 5.19 2.32

### O[C@@H](c1cnncn1)c1nc2cnccc2[nH]1, C10H8N6O

Vibrational wavenumbers, cm⁻¹: 33, 51, 72, 116, 160, 212, 234, 253, 312, 339, 362, 419, 432, 454, 464, 554, 574, 583, 622, 638, 648, 679, 721, 771, 788, 818, 820, 867, 889, 916, 940, 950, 980, 990, 1007, 1025, 1054, 1068, 1132, 1147, 1195, 1211, 1238, 1251, 1276, 1302, 1310, 1316, 1322, 1345, 1382, 1436, 1461, 1476, 1487, 1502, 1564, 1580, 1604, 1626, 1666, 2993, 3182, 3185, 3207, 3212, 3236, 3624, 3688
Zero-point energy: 484 kJ/mol
Entropy at 298.15 K (vibrations below 60 cm^-1 counted as 60): 469.0 J/(mol K)
Rotational constants (GHz): 1.202, 0.263, 0.230

25
O[C@@H](c1cnncn1)c1nc2cnccc2[nH]1 C10H8N6O
O -0.88 -2.57 -1.07
C -1.27 -1.33 -0.55
C -1.65 -1.45 0.91
C -1.61 -2.66 1.60
N -1.99 -2.75 2.87
N -2.41 -1.65 3.49
C -2.42 -0.51 2.80
N -2.06 -0.35 1.52
C -0.17 -0.33 -0.75
N 0.89 -0.61 -1.46
C 1.64 0.56 -1.44
C 2.86 0.88 -2.03
N 3.41 2.08 -1.88
C 2.76 3.00 -1.14
C 1.54 2.80 -0.52
C 0.98 1.54 -0.69
N -0.19 0.95 -0.26
H -0.05 -2.42 -1.54
H -2.16 -0.96 -1.07
H -1.28 -3.57 1.12
H -2.76 0.36 3.34
H 3.40 0.15 -2.62
H 3.25 3.96 -1.06
H 1.07 3.59 0.06
H -0.89 1.29 0.38

### CCO[C@@H](C[C@@H]1CCOC1)[C@@H]1CCCC[C@H]1[C@H](C)[C@H]1CCSO1, C19H34O3S

Vibrational wavenumbers, cm⁻¹: 27, 40, 47, 57, 60, 70, 86, 90, 98, 99, 105, 143, 150, 155, 169, 188, 205, 209, 231, 259, 265, 284, 302, 308, 322, 338, 386, 394, 418, 434, 461, 484, 503, 539, 581, 593, 616, 650, 679, 682, 716, 722, 792, 821, 827, 845, 856, 858, 870, 878, 893, 903, 908, 923, 937, 943, 959, 966, 970, 987, 995, 1016, 1034, 1037, 1042, 1057, 1071, 1080, 1091, 1095, 1104, 1112, 1123, 1131, 1135, 1148, 1158, 1171, 1174, 1182, 1191, 1197, 1209, 1216, 1223, 1238, 1244, 1275, 1278, 1284, 1291, 1296, 1299, 1309, 1323, 1326, 1327, 1338, 1343, 1347, 1351, 1360, 1365, 1372, 1382, 1387, 1388, 1393, 1397, 1403, 1406, 1413, 1416, 1419, 1427, 1441, 1485, 1488, 1490, 1492, 1493, 1496, 1498, 1506, 1508, 1509, 1510, 1512, 1527, 1530, 1537, 2975, 2979, 2982, 3002, 3009, 3012, 3018, 3021, 3023, 3030, 3033, 3039, 3040, 3041, 3047, 3053, 3065, 3071, 3072, 3073, 3075, 3077, 3082, 3082, 3087, 3096, 3098, 3109, 3114, 3120, 3121, 3127, 3134, 3136
Zero-point energy: 1350 kJ/mol
Entropy at 298.15 K (vibrations below 60 cm^-1 counted as 60): 693.4 J/(mol K)
Rotational constants (GHz): 0.278, 0.202, 0.151

57
CCO[C@@H](C[C@@H]1CCOC1)[C@@H]1CCCC[C@H]1[C@H](C)[C@H]1CCSO1 C19H34O3S
C -1.53 1.09 -4.75
C -1.11 0.33 -3.51
O -1.26 1.20 -2.40
C -0.61 0.77 -1.21
C -0.64 1.98 -0.28
C 0.54 2.11 0.66
C 0.49 3.33 1.58
C 1.95 3.48 2.01
O 2.74 2.86 0.98
C 1.88 2.36 -0.03
C -1.27 -0.52 -0.67
C -2.76 -0.29 -0.41
C -3.47 -1.60 -0.07
C -2.82 -2.26 1.13
C -1.33 -2.48 0.89
C -0.60 -1.17 0.56
C 0.92 -1.39 0.38
C 1.27 -2.18 -0.87
C 1.56 -2.09 1.59
C 3.04 -1.77 1.76
C 3.12 -0.39 2.42
S 1.58 -0.28 3.38
O 0.97 -1.75 2.85
H -2.56 1.42 -4.65
H -0.90 1.96 -4.89
H -1.45 0.45 -5.63
H -1.73 -0.57 -3.39
H -0.06 0.01 -3.59
H 0.44 0.55 -1.46
H -1.57 1.99 0.30
H -0.67 2.86 -0.92
H 0.64 1.23 1.29
H -0.18 3.19 2.42
H 0.16 4.20 1.01
H 2.26 4.51 2.12
H 2.14 2.95 2.94
H 2.34 1.47 -0.45
H 1.75 3.10 -0.83
H -1.20 -1.25 -1.47
H -3.21 0.18 -1.28
H -2.89 0.40 0.43
H -4.53 -1.41 0.12
H -3.42 -2.27 -0.93
H -3.30 -3.21 1.36
H -2.95 -1.61 2.01
H -1.21 -3.18 0.06
H -0.88 -2.93 1.77
H -0.73 -0.50 1.42
H 1.39 -0.40 0.30
H 2.35 -2.35 -0.94
H 0.98 -1.66 -1.78
H 0.79 -3.16 -0.87
H 1.40 -3.17 1.51
H 3.57 -1.77 0.81
H 3.49 -2.51 2.41
H 3.15 0.43 1.70
H 3.98 -0.31 3.08

### CCO[C@@H](C[C@@H]1CCOC1)[C@H]1CCCC[C@@H]1[C@H](C)[C@@H]1CCSO1, C19H34O3S

Vibrational wavenumbers, cm⁻¹: 23, 28, 36, 42, 50, 53, 71, 82, 93, 101, 111, 129, 152, 154, 162, 196, 207, 210, 241, 248, 261, 298, 314, 323, 335, 370, 395, 399, 438, 476, 500, 507, 526, 549, 554, 574, 615, 668, 698, 709, 714, 790, 801, 817, 823, 829, 839, 854, 868, 880, 886, 899, 914, 927, 932, 934, 948, 977, 989, 994, 999, 1001, 1019, 1028, 1039, 1054, 1057, 1066, 1078, 1084, 1106, 1110, 1116, 1123, 1137, 1142, 1151, 1162, 1170, 1180, 1191, 1193, 1205, 1213, 1217, 1227, 1236, 1261, 1278, 1280, 1283, 1286, 1304, 1307, 1312, 1319, 1326, 1329, 1338, 1347, 1356, 1367, 1372, 1375, 1377, 1381, 1388, 1393, 1399, 1402, 1405, 1408, 1411, 1415, 1421, 1446, 1484, 1491, 1492, 1493, 1496, 1500, 1506, 1506, 1508, 1509, 1517, 1521, 1523, 1538, 1540, 2975, 2983, 2997, 3011, 3014, 3018, 3022, 3026, 3030, 3032, 3036, 3039, 3042, 3048, 3048, 3054, 3063, 3070, 3070, 3074, 3075, 3081, 3082, 3088, 3090, 3101, 3104, 3117, 3118, 3126, 3128, 3128, 3133, 3144
Zero-point energy: 1351 kJ/mol
Entropy at 298.15 K (vibrations below 60 cm^-1 counted as 60): 695.7 J/(mol K)
Rotational constants (GHz): 0.345, 0.137, 0.112

57
CCO[C@@H](C[C@@H]1CCOC1)[C@H]1CCCC[C@@H]1[C@H](C)[C@@H]1CCSO1 C19H34O3S
C 4.88 -1.08 -1.70
C 3.66 -0.20 -1.58
O 2.69 -0.89 -0.81
C 1.47 -0.18 -0.67
C 0.62 -0.30 -1.94
C -0.06 0.98 -2.40
C -0.91 0.75 -3.66
C 0.10 0.89 -4.80
O 1.27 1.51 -4.25
C 0.94 1.99 -2.95
C 0.78 -0.76 0.57
C 1.67 -0.66 1.81
C 1.81 0.76 2.34
C 0.44 1.38 2.60
C -0.42 1.31 1.35
C -0.60 -0.12 0.82
C -1.48 -1.02 1.73
C -1.95 -2.25 0.95
C -2.65 -0.26 2.32
C -3.65 -1.05 3.15
C -4.88 -0.15 3.33
S -4.77 1.02 1.92
O -3.44 0.28 1.24
H 4.63 -2.00 -2.21
H 5.66 -0.56 -2.27
H 5.27 -1.32 -0.72
H 3.27 0.05 -2.57
H 3.91 0.75 -1.07
H 1.72 0.88 -0.50
H 1.27 -0.64 -2.75
H -0.13 -1.09 -1.80
H -0.66 1.42 -1.60
H -1.68 1.51 -3.74
H -1.40 -0.23 -3.65
H 0.41 -0.08 -5.21
H -0.29 1.50 -5.62
H 0.48 2.99 -3.02
H 1.86 2.06 -2.39
H 0.65 -1.82 0.34
H 2.65 -1.08 1.58
H 1.25 -1.28 2.60
H 2.41 0.77 3.25
H 2.35 1.38 1.61
H -0.04 0.84 3.42
H 0.54 2.41 2.93
H 0.07 1.91 0.57
H -1.39 1.78 1.51
H -1.14 -0.05 -0.12
H -0.88 -1.36 2.58
H -2.38 -3.01 1.60
H -1.12 -2.72 0.41
H -2.71 -1.96 0.22
H -2.29 0.58 2.92
H -3.23 -1.33 4.12
H -3.94 -1.95 2.62
H -4.83 0.43 4.25
H -5.80 -0.71 3.30